Reaction thermochemistry, computed (isolated molecules, 298.15 K, ±4 kJ/mol):

{"reaction": "NS(=O)(=O)Cc1ccco1 + nitric acid (O[N+](=O)[O-]) = NS(=O)(=O)Cc1cc([N+](=O)[O-])co1 + water (O)", "reaction_enthalpy_kj_per_mol": -110, "gibbs_energy_of_reaction_kj_per_mol": -104}
{"reaction": "NS(=O)(=O)Cc1ccco1 + chlorine (ClCl) = NS(=O)(=O)Cc1cc(Cl)co1 + hydrogen chloride (Cl)", "reaction_enthalpy_kj_per_mol": -108, "gibbs_energy_of_reaction_kj_per_mol": -105}
{"reaction": "OB(O)CCC(Br)c1ccc(Cl)cc1 + chlorine (ClCl) = OB(O)CC(Cl)C(Br)c1ccc(Cl)cc1 + hydrogen chloride (Cl)", "reaction_enthalpy_kj_per_mol": -126, "gibbs_energy_of_reaction_kj_per_mol": -121}
{"reaction": "OB(O)CCC(Br)c1ccc(Cl)cc1 + nitric acid (O[N+](=O)[O-]) = O=[N+]([O-])c1cc(Cl)ccc1C(Br)CCB(O)O + water (O)", "reaction_enthalpy_kj_per_mol": -110, "gibbs_energy_of_reaction_kj_per_mol": -100}
{"reaction": "CNC(C)(C)c1c(Cl)oc([N+](=O)[O-])c1N + 3 hydrogen ([H][H]) = CNC(C)(C)c1c(Cl)oc(N)c1N + 2 water (O)", "reaction_enthalpy_kj_per_mol": -451, "gibbs_energy_of_reaction_kj_per_mol": -439}
{"reaction": "CNC(C)(C)c1c(Cl)oc([N+](=O)[O-])c1N + chlorine (ClCl) = CC(C)(NCCl)c1c(Cl)oc([N+](=O)[O-])c1N + hydrogen chloride (Cl)", "reaction_enthalpy_kj_per_mol": -129, "gibbs_energy_of_reaction_kj_per_mol": -125}
{"reaction": "CSN1CCN(c2ccccc2)CC1 + chlorine (ClCl) = CSN1CCN(c2cccc(Cl)c2)CC1 + hydrogen chloride (Cl)", "reaction_enthalpy_kj_per_mol": -120, "gibbs_energy_of_reaction_kj_per_mol": -119}
{"reaction": "CSN1CCN(c2ccccc2)CC1 + nitric acid (O[N+](=O)[O-]) = CSN1CCN(c2cccc([N+](=O)[O-])c2)CC1 + water (O)", "reaction_enthalpy_kj_per_mol": -127, "gibbs_energy_of_reaction_kj_per_mol": -121}